# Proton affinities of O=C(O)CC(=O)OF, computed (isolated molecules, 298.15 K, ±0.5 kcal/mol)

ion formed          atom  proton affinity (kcal/mol)
O=C(CC(O)=[OH+])OF  O     189.5